# Computed geometry (isolated molecules, Å, at the energy minimum)

## N#Cc1ccc(CC(=O)SCN)cc1, C10H10N2OS

Rotational constants (GHz): 1.256, 0.287, 0.276

24
N#Cc1ccc(CC(=O)SCN)cc1
N -5.5098 0.4113 0.6012
C -4.3627 0.5706 0.5948
C -2.9420 0.7669 0.5842
C -2.1559 0.2300 1.6064
C -0.7836 0.4232 1.5913
C -0.1811 1.1515 0.5640
C 1.3165 1.3211 0.5361
C 1.9630 -0.0018 0.1643
O 2.1515 -0.8830 0.9716
S 2.3345 -0.1591 -1.5517
C 2.8955 -1.9154 -1.5373
N 1.8997 -2.9047 -1.2740
C -0.9735 1.6787 -0.4534
C -2.3489 1.4935 -0.4481
H -2.6239 -0.3320 2.4012
H -0.1700 0.0008 2.3750
H 1.6900 1.5924 1.5226
H 1.5978 2.0924 -0.1789
H 3.3335 -2.0591 -2.5219
H 3.6768 -1.9718 -0.7853
H 1.1351 -2.8549 -1.9317
H 1.5330 -2.7937 -0.3392
H -0.5123 2.2374 -1.2564
H -2.9632 1.9056 -1.2349

## N=C(C[SiH3])OCCF, C4H10FNOSi

Rotational constants (GHz): 2.380, 1.005, 0.813

18
N=C(C[SiH3])OCCF
N -1.4015 1.0780 0.3155
C -0.6452 0.4619 -0.4991
C -1.0137 -0.5756 -1.5101
Si -0.6718 -2.3214 -0.8865
O 0.6879 0.6683 -0.5065
C 1.1928 1.5969 0.4538
C 1.3654 0.9641 1.8062
F 2.3613 -0.0003 1.7522
H -2.3666 0.8059 0.1672
H -0.4359 -0.4163 -2.4208
H -2.0723 -0.4932 -1.7542
H 0.7602 -2.4985 -0.5970
H -1.0950 -3.2808 -1.9246
H -1.4608 -2.5536 0.3386
H 0.5213 2.4499 0.5348
H 2.1582 1.9089 0.0639
H 0.4468 0.4857 2.1360
H 1.6688 1.7200 2.5307

## CC[C@H]1CC[C@](F)([Si](C)(C)C)CS1, C10H21FSSi

Rotational constants (GHz): 1.307, 0.323, 0.310

34
CC[C@H]1CC[C@](F)([Si](C)(C)C)CS1
C 0.4677 -0.7714 4.7316
C 0.4563 -1.6157 3.4653
C 0.4606 -0.8028 2.1766
C 0.5791 -1.6951 0.9501
C 0.6891 -0.9138 -0.3563
C -0.5107 -0.0267 -0.6559
F -1.6383 -0.8769 -0.7968
Si -0.3621 0.8799 -2.3342
C -0.1254 -0.4022 -3.6670
C -1.9430 1.8265 -2.6194
C 1.0992 2.0448 -2.2801
C -0.8020 0.9419 0.4777
S -1.0678 0.1736 2.0932
H -0.4272 -0.1563 4.8075
H 1.3303 -0.1044 4.7420
H 0.5201 -1.4028 5.6171
H 1.3391 -2.2600 3.4458
H -0.4144 -2.2760 3.4585
H 1.3024 -0.1009 2.2003
H 1.4687 -2.3221 1.0602
H -0.2876 -2.3573 0.9108
H 0.8240 -1.6091 -1.1866
H 1.5791 -0.2769 -0.3250
H 0.8216 -0.9315 -3.5582
H -0.9300 -1.1374 -3.6396
H -0.1308 0.0679 -4.6517
H -1.9422 2.2848 -3.6095
H -2.8045 1.1609 -2.5563
H -2.0768 2.6237 -1.8874
H 1.2053 2.5608 -3.2358
H 2.0317 1.5119 -2.0896
H 0.9814 2.8059 -1.5078
H -1.7145 1.5002 0.2695
H 0.0217 1.6562 0.5511